Calculated bond lengths and angles (isolated molecules, atoms numbered as in the SMILES, hydrogens last)

**C[C@H](C=O)/C=C/Cc1ccccc1**

| bond | length (Å) |
| --- | --- |
| C1-C2 | 1.521 |
| C2-C3 | 1.515 |
| C3=O4 | 1.206 |
| C2-C5 | 1.504 |
| C5=C6 | 1.333 |
| C6-C7 | 1.506 |
| C7-C8 | 1.503 |
| C8:C9 | 1.394 |
| C9:C10 | 1.391 |
| C10:C11 | 1.391 |
| C11:C12 | 1.391 |
| C12:C13 | 1.391 |
| C13:C8 | 1.394 |

| angle | value (degrees) |
| --- | --- |
| C1-C2-C3 | 111.6 |
| C1-C2-C5 | 112.5 |
| C3-C2-C5 | 108.2 |
| C2-C3-O4 | 124.6 |
| C2-C5-C6 | 124.1 |
| C5-C6-C7 | 125.8 |
| C6-C7-C8 | 114.2 |
| C7-C8-C9 | 120.7 |
| C7-C8-C13 | 120.6 |
| C9-C8-C13 | 118.7 |
| C8-C9-C10 | 120.8 |
| C9-C10-C11 | 120.1 |
| C10-C11-C12 | 119.6 |
| C11-C12-C13 | 120.1 |

**C[C@H](C=O)/C=C\c1ccccc1**

| bond | length (Å) |
| --- | --- |
| C1-C2 | 1.522 |
| C2-C3 | 1.515 |
| C3=O4 | 1.206 |
| C2-C5 | 1.504 |
| C5=C6 | 1.339 |
| C6-C7 | 1.474 |
| C7:C8 | 1.398 |
| C8:C9 | 1.389 |
| C9:C10 | 1.391 |
| C10:C11 | 1.390 |
| C11:C12 | 1.390 |
| C12:C7 | 1.397 |

| angle | value (degrees) |
| --- | --- |
| C1-C2-C3 | 111.6 |
| C1-C2-C5 | 112.5 |
| C3-C2-C5 | 107.5 |
| C2-C3-O4 | 124.5 |
| C2-C5-C6 | 127.2 |
| C5-C6-C7 | 127.0 |
| C6-C7-C8 | 119.4 |
| C6-C7-C12 | 122.1 |
| C8-C7-C12 | 118.5 |
| C7-C8-C9 | 120.8 |
| C8-C9-C10 | 120.1 |
| C9-C10-C11 | 119.6 |
| C10-C11-C12 | 120.2 |
| C11-C12-C7 | 120.7 |

**C/C=C\[C@H](C=O)C(C)(C)C**

| bond | length (Å) |
| --- | --- |
| C1-C2 | 1.495 |
| C2=C3 | 1.336 |
| C3-C4 | 1.502 |
| C4-C5 | 1.511 |
| C5=O6 | 1.207 |
| C4-C7 | 1.561 |
| C7-C8 | 1.528 |
| C7-C9 | 1.526 |
| C7-C10 | 1.528 |

| angle | value (degrees) |
| --- | --- |
| C1-C2-C3 | 127.3 |
| C2-C3-C4 | 126.8 |
| C3-C4-C5 | 108.0 |
| C3-C4-C7 | 113.4 |
| C5-C4-C7 | 111.1 |
| C4-C5-O6 | 124.3 |
| C4-C7-C8 | 109.1 |
| C4-C7-C9 | 108.3 |
| C4-C7-C10 | 111.9 |
| C8-C7-C9 | 108.9 |
| C8-C7-C10 | 109.5 |
| C9-C7-C10 | 109.2 |

**C/C=C/[C@H](C=O)C1CCC1**

| bond | length (Å) |
| --- | --- |
| C1-C2 | 1.494 |
| C2=C3 | 1.334 |
| C3-C4 | 1.503 |
| C4-C5 | 1.515 |
| C5=O6 | 1.206 |
| C4-C7 | 1.514 |
| C7-C8 | 1.544 |
| C8-C9 | 1.545 |
| C9-C10 | 1.545 |
| C10-C7 | 1.544 |

| angle | value (degrees) |
| --- | --- |
| C1-C2-C3 | 124.4 |
| C2-C3-C4 | 124.8 |
| C3-C4-C5 | 108.0 |
| C3-C4-C7 | 112.2 |
| C5-C4-C7 | 112.0 |
| C4-C5-O6 | 124.5 |
| C4-C7-C8 | 118.1 |
| C4-C7-C10 | 118.9 |
| C8-C7-C10 | 88.4 |
| C7-C8-C9 | 88.2 |
| C8-C9-C10 | 88.3 |
| C9-C10-C7 | 88.2 |